Calculated isomers of C6H11NO3S2 (isolated molecules, 298.15 K, machine-learned potential, ±0.2 kcal/mol)

isomer	relative enthalpy (kcal/mol)
NS(=O)(=O)[C@]12CCS[C@H]1CCO2	0.0
NS(=O)(=O)[C@]12CCS[C@@H]1CCO2	16.9